Computed positions (Å) and forces (eV/Å, ±0.009), a distorted molecule. Atoms in the order of the SMILES, hydrogens last

C[Si](C)(C)O/C=C\C1CC1

Energy above the relaxed shape: 1.839 eV

atom	x (Å)	y (Å)	z (Å)	Fx (eV/Å)	Fy (eV/Å)	Fz (eV/Å)
C1	-0.693	0.601	1.572	-0.673	-2.743	0.671
Si2	-1.267	1.263	-0.053	3.258	0.805	0.014
C3	-0.954	3.101	-0.039	-4.665	-0.461	-1.929
C4	-2.898	0.735	-0.465	-3.847	1.875	1.769
O5	-0.185	0.674	-1.247	-0.741	3.894	1.533
C6	-0.127	-0.555	-1.589	-1.639	-5.071	-1.877
C7	0.739	-1.475	-1.150	-0.256	4.480	0.933
C8	1.768	-1.153	-0.247	4.093	1.981	3.688
C9	2.221	-2.116	0.880	-2.369	-0.610	2.470
C10	3.132	-1.954	-0.199	-1.669	-0.771	-2.496
H11	-1.447	0.804	2.361	0.367	0.043	-0.347
H12	0.279	0.940	1.939	-0.130	-0.029	-0.265
H13	-0.673	-0.587	1.509	0.159	2.299	0.119
H14	0.038	3.315	0.061	2.423	0.852	0.599
H15	-1.677	3.538	0.693	1.056	-0.061	-0.186
H16	-1.345	3.496	-1.044	0.778	-0.380	1.222
H17	-3.279	1.159	-1.382	0.090	-0.274	-0.503
H18	-3.011	-0.305	-0.397	-0.117	-1.561	-0.371
H19	-3.724	1.122	0.323	2.003	-0.644	-1.401
H20	-0.951	-0.993	-2.236	0.811	0.946	0.426
H21	0.765	-2.411	-1.434	-0.595	-4.573	-1.898
H22	1.939	-0.084	0.146	-0.643	-1.652	-1.178
H23	2.482	-1.683	1.888	-0.470	-0.459	-1.291
H24	1.608	-3.050	0.945	0.784	0.809	0.038
H25	4.017	-1.452	-0.045	1.684	1.085	0.113
H26	3.145	-2.761	-0.931	0.312	0.219	0.148